Bonds broken and formed (calculated, isolated molecules, 298.15 K, bond dissociation enthalpies in kJ/mol, machine-learned potential, ±2 kJ/mol)

NCc1cccc2cc(C3CC3)[nH]c12 + CCl -> C + NCc1cccc2cc(C3CC3Cl)[nH]c12; broken H-C in NCc1cccc2cc(C3CC3)[nH]c12 454.3, C-Cl in CCl 349.7; formed H-C in C 438.0, C-Cl in NCc1cccc2cc(C3CC3Cl)[nH]c12 384.1; ΔH 804.0 - 822.1 = -18.1 kJ/mol

NCc1cccc2cc(CO)[nH]c12 + [H][H] -> NCc1cccc2cc[nH]c12 + CO; broken C-C in NCc1cccc2cc(CO)[nH]c12 447.6, H-H in [H][H] 435.4; formed C-H in NCc1cccc2cc[nH]c12 496.8, C-H in CO 401.6; ΔH 883.0 - 898.4 = -15.4 kJ/mol

NCc1cccc2cc(Cl)[nH]c12 + S -> Sc1cccc2cc(Cl)[nH]c12 + CN; broken C-C in NCc1cccc2cc(Cl)[nH]c12 419.2, S-H in S 380.5; formed C-S in Sc1cccc2cc(Cl)[nH]c12 377.8, C-H in CN 387.8; ΔH 799.7 - 765.6 = 34.1 kJ/mol

Nc1cc2cccc(C3CC3)c2[nH]1 + O -> Oc1cc2cccc(C3CC3)c2[nH]1 + N; broken C-N in Nc1cc2cccc(C3CC3)c2[nH]1 458.5, O-H in O 496.4; formed C-O in Oc1cc2cccc(C3CC3)c2[nH]1 489.6, N-H in N 448.6; ΔH 954.9 - 938.2 = 16.7 kJ/mol